Calculated positions (nm), displacements from the relaxed shape (nm), forces (kJ/mol/nm, ±9) and work on the way back, half of force times distance (kJ/mol), a distorted molecule. Atoms in the order of the SMILES, hydrogens last

C=C/C=C(/B(O)O)C(=O)[C@@H]1CO1

Positions:
C1 -0.1715 0.2837 0.0678
C2 -0.1011 0.1708 0.0391
C3 -0.0447 0.0737 0.0995
C4 0.0328 -0.0224 0.0689
B5 0.1639 -0.0809 0.1725
O6 0.1259 -0.0614 0.3102
O7 0.2635 -0.1565 0.1469
C8 0.0606 -0.0741 -0.0715
O9 0.1666 -0.1190 -0.0952
C10 -0.0693 -0.0687 -0.1433
C11 -0.0640 -0.1234 -0.2763
O12 -0.0553 0.0002 -0.2805
H13 -0.2466 0.3418 0.0070
H14 -0.1889 0.2733 0.1609
H15 -0.1148 0.1477 -0.0941
H16 -0.0159 0.1170 0.2178
H17 0.2043 -0.0964 0.3694
H18 0.2702 -0.1553 0.0634
H19 -0.1580 -0.0717 -0.1089
H20 0.0450 -0.1901 -0.3115
H21 -0.1565 -0.1686 -0.3242

Displacements:
C1 0.0070 0.0158 -0.0048
C2 0.0013 0.0001 0.0189
C3 -0.0228 -0.0113 -0.0059
C4 -0.0233 -0.0021 -0.0016
B5 0.0113 0.0018 -0.0057
O6 -0.0018 -0.0061 0.0008
O7 0.0053 0.0038 0.0029
C8 -0.0025 -0.0006 -0.0042
O9 0.0005 0.0033 0.0163
C10 -0.0077 0.0060 0.0090
C11 -0.0069 0.0150 0.0074
O12 -0.0031 -0.0037 -0.0087
H13 -0.0086 0.0090 -0.0030
H14 -0.0067 -0.0108 -0.0186
H15 -0.0158 -0.0105 -0.0069
H16 0.0043 0.0036 0.0077
H17 0.0103 -0.0017 0.0030
H18 0.0054 0.0109 0.0158
H19 -0.0020 -0.0055 -0.0088
H20 0.0094 -0.0059 0.0035
H21 -0.0074 0.0086 0.0009

Forces:
C1 147 -1184 -4451
C2 -5653 5216 -11585
C3 2981 792 9689
C4 6556 -5056 -958
B5 -6440 2303 3521
O6 3104 -877 -211
O7 1506 -1081 7861
C8 -4533 2205 4066
O9 2327 -1083 -2178
C10 6630 -641 -5137
C11 1668 -9750 -3596
O12 165 6674 1495
H13 1637 -760 280
H14 -1333 1012 6885
H15 794 820 3533
H16 -1154 -1499 -2448
H17 -2342 989 -1681
H18 1497 -577 -9880
H19 -5468 683 3043
H20 -3062 1647 1066
H21 974 166 687

Work:
C1 -1.8
C2 112.9
C3 67.0
C4 70.3
B5 44.3
O6 0.2
O7 -13.3
C8 3.5
O9 19.0
C10 50.6
C11 92.2
O12 19.1
H13 10.9
H14 65.0
H15 22.8
H16 14.6
H17 15.4
H18 77.2
H19 9.8
H20 17.4
H21 2.6

Sum of the work: 699.6 kJ/mol. Energy above the relaxed shape: 738.1 kJ/mol